# Geometry and vibrations (calculated, isolated molecules, Å, at the energy minimum)

## NC(=O)[C@H]1C[C@H]1C1CC1, C7H11NO

20
C7H11NO
H 1.7136 -1.5256 -0.6069
C -0.1666 1.7989 1.3323
C 0.2064 -0.4855 -1.8719
C -0.5424 1.0499 0.0847
C 0.6966 -1.1597 -0.6164
O -1.4912 -1.8673 0.0264
C -0.5525 2.5515 0.0864
H 1.4657 0.8907 -0.7157
N 0.2718 -2.8124 1.0742
H 0.8721 -0.4696 -2.7207
C -0.2854 -1.9530 0.1719
H -1.5073 3.0537 0.0707
H 0.8769 1.8038 1.6129
C 0.5254 0.3530 -0.6815
H 0.2351 3.0539 -0.4562
H -0.3519 -3.2622 1.7197
H 1.2367 -2.7241 1.3282
H -0.8608 1.7930 2.1583
H -1.5010 0.5529 0.0885
H -0.8411 -0.6418 -2.0849

Frequencies (harmonic, cm-1): 49, 70, 137, 186, 262, 283, 292, 387, 410, 486, 570, 628, 745, 756, 800, 807, 838, 851, 916, 931, 970, 1004, 1027, 1049, 1072, 1077, 1087, 1124, 1134, 1150, 1205, 1212, 1225, 1259, 1290, 1323, 1451, 1459, 1474, 1499, 1526, 1628, 1758, 3139, 3141, 3145, 3147, 3172, 3197, 3226, 3240, 3245, 3602, 3740
Zero-point energy: 451 kJ/mol
Entropy at 298.15 K (vibrations below 60 cm^-1 counted as 60): 392.7 J/(mol K)
Rotational constants (GHz): 2.796, 1.105, 0.975

## NC(=O)[C@H]1C[C@@H]1C1CC1, C7H11NO

20
C7H11NO
H 0.0498 2.3156 -0.1373
C 1.6211 0.9502 1.5270
H -1.4584 1.2871 0.0286
C -0.2922 -1.0169 -1.1412
H -2.3332 -0.5659 -0.3611
C -0.3808 1.3344 -0.0089
H 1.3155 0.4622 -1.0447
H 2.7791 0.7603 3.1915
C 0.3800 0.1872 -0.5749
O 2.3285 1.7641 0.9604
C 0.3741 0.4145 0.9219
H -1.4824 0.1378 -2.5999
C -1.7539 -1.2836 -0.9223
H -1.2468 -1.6093 -3.0672
N 1.9186 0.4710 2.7654
H 1.3757 -0.2529 3.1924
H -2.0579 -2.3099 -0.7860
H 0.3358 -1.8977 -1.1717
C -1.2598 -0.8699 -2.2815
H -0.2128 -0.2784 1.5095

Frequencies (harmonic, cm-1): 51, 59, 75, 129, 173, 239, 292, 392, 462, 506, 568, 618, 723, 775, 788, 819, 836, 895, 921, 930, 946, 1004, 1049, 1062, 1076, 1078, 1101, 1117, 1139, 1147, 1161, 1204, 1223, 1256, 1279, 1380, 1423, 1454, 1474, 1507, 1523, 1626, 1756, 3145, 3149, 3152, 3155, 3166, 3171, 3230, 3243, 3249, 3614, 3757
Zero-point energy: 450 kJ/mol
Entropy at 298.15 K (vibrations below 60 cm^-1 counted as 60): 405.4 J/(mol K)
Rotational constants (GHz): 4.335, 0.845, 0.796